Computed bond dissociation enthalpy by substituent (gas phase, 298.15 K, ±0.5 kcal/mol)

{"substituent": "hydroxymethyl", "molecule": "CCC(Cl)CO", "product": "[CH3] + [CH2]C(Cl)CO", "bond_dissociation_enthalpy_kcal_per_mol": 89.6}
{"substituent": "dimethylphosphino", "molecule": "CCC(Cl)P(C)C", "product": "[CH3] + [CH2]C(Cl)P(C)C", "bond_dissociation_enthalpy_kcal_per_mol": 89.7}
{"substituent": "2-hydroxyethyl", "molecule": "CCC(Cl)CCO", "product": "[CH3] + [CH2]C(Cl)CCO", "bond_dissociation_enthalpy_kcal_per_mol": 89.8}
{"substituent": "dihydroxyboryl", "molecule": "CCC(Cl)B(O)O", "product": "[CH3] + [CH2]C(Cl)B(O)O", "bond_dissociation_enthalpy_kcal_per_mol": 90.0}
{"substituent": "amino", "molecule": "CCC(N)Cl", "product": "[CH3] + [CH2]C(N)Cl", "bond_dissociation_enthalpy_kcal_per_mol": 90.0}
{"substituent": "isopropenyl", "molecule": "C=C(C)C(Cl)CC", "product": "[CH2]C(Cl)C(=C)C + [CH3]", "bond_dissociation_enthalpy_kcal_per_mol": 90.1}
{"substituent": "phenyl", "molecule": "CCC(Cl)c1ccccc1", "product": "[CH3] + [CH2]C(Cl)c1ccccc1", "bond_dissociation_enthalpy_kcal_per_mol": 90.2}
{"substituent": "4-fluorophenyl", "molecule": "CCC(Cl)c1ccc(F)cc1", "product": "[CH3] + [CH2]C(Cl)c1ccc(F)cc1", "bond_dissociation_enthalpy_kcal_per_mol": 90.2}
{"substituent": "ethynyl", "molecule": "C#CC(Cl)CC", "product": "C#CC([CH2])Cl + [CH3]", "bond_dissociation_enthalpy_kcal_per_mol": 90.7}
{"substituent": "methylsulfonyl", "molecule": "CCC(Cl)S(C)(=O)=O", "product": "[CH3] + [CH2]C(Cl)S(C)(=O)=O", "bond_dissociation_enthalpy_kcal_per_mol": 91.0}
{"substituent": "nitro", "molecule": "CCC(Cl)[N+](=O)[O-]", "product": "[CH3] + [CH2]C(Cl)[N+](=O)[O-]", "bond_dissociation_enthalpy_kcal_per_mol": 91.7}
{"substituent": "trifluoromethoxy", "molecule": "CCC(Cl)OC(F)(F)F", "product": "[CH3] + [CH2]C(Cl)OC(F)(F)F", "bond_dissociation_enthalpy_kcal_per_mol": 91.7}

{"substituent": "acetoxy", "molecule": "CC(=O)ONC(=O)NCC#N", "product": "CC(=O)O[NH] + N#CCN[C]=O", "bond_dissociation_enthalpy_kcal_per_mol": 80.5}
{"substituent": "4-fluorophenyl", "molecule": "N#CCNC(=O)Nc1ccc(F)cc1", "product": "N#CCN[C]=O + [NH]c1ccc(F)cc1", "bond_dissociation_enthalpy_kcal_per_mol": 81.8}
{"substituent": "cyanomethyl", "molecule": "N#CCNC(=O)NCC#N", "product": "N#CC[NH] + N#CCN[C]=O", "bond_dissociation_enthalpy_kcal_per_mol": 95.7}
{"substituent": "methyl", "molecule": "CNC(=O)NCC#N", "product": "C[NH] + N#CCN[C]=O", "bond_dissociation_enthalpy_kcal_per_mol": 95.8}
{"substituent": "carboxymethyl", "molecule": "N#CCNC(=O)NCC(=O)O", "product": "N#CCN[C]=O + [NH]CC(=O)O", "bond_dissociation_enthalpy_kcal_per_mol": 96.4}
{"substituent": "allyl", "molecule": "C=CCNC(=O)NCC#N", "product": "C=CC[NH] + N#CCN[C]=O", "bond_dissociation_enthalpy_kcal_per_mol": 96.5}
{"substituent": "isopropyl", "molecule": "CC(C)NC(=O)NCC#N", "product": "CC(C)[NH] + N#CCN[C]=O", "bond_dissociation_enthalpy_kcal_per_mol": 96.9}
{"substituent": "aminomethyl", "molecule": "N#CCNC(=O)NCN", "product": "N#CCN[C]=O + [NH]CN", "bond_dissociation_enthalpy_kcal_per_mol": 97.0}
{"substituent": "H", "molecule": "N#CCNC(N)=O", "product": "N#CCN[C]=O + [NH2]", "bond_dissociation_enthalpy_kcal_per_mol": 98.5}
{"substituent": "methoxycarbonyl", "molecule": "COC(=O)NC(=O)NCC#N", "product": "COC([NH])=O + N#CCN[C]=O", "bond_dissociation_enthalpy_kcal_per_mol": 106.4}

{"substituent": "vinyl", "molecule": "C=CCCCCCC(=O)OC", "product": "[CH2]C=C + [CH2]CCCC(=O)OC", "bond_dissociation_enthalpy_kcal_per_mol": 74.4}
{"substituent": "ethynyl", "molecule": "C#CCCCCCC(=O)OC", "product": "C#C[CH2] + [CH2]CCCC(=O)OC", "bond_dissociation_enthalpy_kcal_per_mol": 78.8}
{"substituent": "methylthio", "molecule": "COC(=O)CCCCCSC", "product": "[CH2]CCCC(=O)OC + [CH2]SC", "bond_dissociation_enthalpy_kcal_per_mol": 81.5}
{"substituent": "formyl", "molecule": "COC(=O)CCCCCC=O", "product": "[CH2]CCCC(=O)OC + [CH2]C=O", "bond_dissociation_enthalpy_kcal_per_mol": 82.7}
{"substituent": "acetyl", "molecule": "COC(=O)CCCCCC(C)=O", "product": "[CH2]CCCC(=O)OC + [CH2]C(C)=O", "bond_dissociation_enthalpy_kcal_per_mol": 84.1}
{"substituent": "methoxy", "molecule": "COCCCCCC(=O)OC", "product": "[CH2]OC + [CH2]CCCC(=O)OC", "bond_dissociation_enthalpy_kcal_per_mol": 86.1}
{"substituent": "cyclopropyl", "molecule": "COC(=O)CCCCCC1CC1", "product": "[CH2]CCCC(=O)OC + [CH2]C1CC1", "bond_dissociation_enthalpy_kcal_per_mol": 86.3}
{"substituent": "carbamoyl", "molecule": "COC(=O)CCCCCC(N)=O", "product": "[CH2]CCCC(=O)OC + [CH2]C(N)=O", "bond_dissociation_enthalpy_kcal_per_mol": 87.0}
{"substituent": "isopropyl", "molecule": "COC(=O)CCCCCC(C)C", "product": "[CH2]CCCC(=O)OC + [CH2]C(C)C", "bond_dissociation_enthalpy_kcal_per_mol": 88.4}
{"substituent": "tert-butyl", "molecule": "COC(=O)CCCCCC(C)(C)C", "product": "[CH2]CCCC(=O)OC + [CH2]C(C)(C)C", "bond_dissociation_enthalpy_kcal_per_mol": 88.8}
{"substituent": "chloro", "molecule": "COC(=O)CCCCCCl", "product": "[CH2]CCCC(=O)OC + [CH2]Cl", "bond_dissociation_enthalpy_kcal_per_mol": 88.9}
{"substituent": "benzyl", "molecule": "COC(=O)CCCCCCc1ccccc1", "product": "[CH2]CCCC(=O)OC + [CH2]Cc1ccccc1", "bond_dissociation_enthalpy_kcal_per_mol": 89.4}